Effects of one substituent (calculated, isolated molecules, 298.15 K, machine-learned potential, ±0.03 eV)

Hydrolysis of the C(=O)-N bond with O:

| substituent | molecule | product | reaction enthalpy (eV) |
| --- | --- | --- | --- |
| benzyl | NC(Br)C(=O)NCCc1ccccc1 | NC(Br)C(=O)O + NCCc1ccccc1 | 0.450 |
| 4-(trifluoromethyl)phenyl | NC(Br)C(=O)NCc1ccc(C(F)(F)F)cc1 | NC(Br)C(=O)O + NCc1ccc(C(F)(F)F)cc1 | 0.388 |
| hydroxy | NC(Br)C(=O)NCO | NC(Br)C(=O)O + NCO | 0.321 |
| acetyl | CC(=O)CNC(=O)C(N)Br | CC(=O)CN + NC(Br)C(=O)O | 0.403 |
| methylthio | CSCNC(=O)C(N)Br | CSCN + NC(Br)C(=O)O | 0.384 |
| vinyl | C=CCNC(=O)C(N)Br | C=CCN + NC(Br)C(=O)O | 0.374 |
| mercapto | NC(Br)C(=O)NCS | NC(Br)C(=O)O + NCS | 0.329 |
| trifluoromethyl | NC(Br)C(=O)NCC(F)(F)F | NC(Br)C(=O)O + NCC(F)(F)F | 0.230 |
| tert-butyl | CC(C)(C)CNC(=O)C(N)Br | CC(C)(C)CN + NC(Br)C(=O)O | 0.430 |
| amino | NCNC(=O)C(N)Br | NC(Br)C(=O)O + NCN | 0.331 |
| hydroxymethyl | NC(Br)C(=O)NCCO | NC(Br)C(=O)O + NCCO | 0.363 |
| formyl | NC(Br)C(=O)NCC=O | NC(Br)C(=O)O + NCC=O | 0.366 |
| nitro | NC(Br)C(=O)NC[N+](=O)[O-] | NC(Br)C(=O)O + NC[N+](=O)[O-] | 0.204 |
| carboxy | NC(Br)C(=O)NCC(=O)O | NC(Br)C(=O)O + NCC(=O)O | 0.337 |
| H | CNC(=O)C(N)Br | CN + NC(Br)C(=O)O | 0.397 |
| chloro | NC(Br)C(=O)NCCl | NC(Br)C(=O)O + NCCl | 0.129 |
| aminomethyl | NCCNC(=O)C(N)Br | NC(Br)C(=O)O + NCCN | 0.449 |
| fluoro | NC(Br)C(=O)NCF | NC(Br)C(=O)O + NCF | 0.077 |
| methyl | CCNC(=O)C(N)Br | CCN + NC(Br)C(=O)O | 0.414 |
| methylsulfonyl | CS(=O)(=O)CNC(=O)C(N)Br | CS(=O)(=O)CN + NC(Br)C(=O)O | 0.346 |

Proton affinity:

| substituent | molecule | product | proton affinity (eV) |
| --- | --- | --- | --- |
| 4-nitrophenyl | 3-(4-nitrophenyl)pyridine, O=[N+]([O-])c1ccc(-c2cccnc2)cc1 | O=[N+]([O-])c1ccc(-c2ccc[nH+]c2)cc1 | 9.514 |
| acetyl | 3-acetylpyridine, CC(=O)c1cccnc1 | CC(=O)c1ccc[nH+]c1 | 9.515 |
| dimethylphosphino | 3-dimethylphosphinopyridine, CP(C)c1cccnc1 | CP(C)c1ccc[nH+]c1 | 9.785 |
| cyanomethyl | 3-cyanomethylpyridine, N#CCc1cccnc1 | N#CCc1ccc[nH+]c1 | 9.460 |
| 4-pyridyl | 3-(4-pyridyl)pyridine, c1cncc(-c2ccncc2)c1 | c1c[nH+]cc(-c2ccncc2)c1 | 9.595 |
| silyl | 3-silylpyridine, [SiH3]c1cccnc1 | [SiH3]c1ccc[nH+]c1 | 9.683 |
| methoxycarbonyl | 3-methoxycarbonylpyridine, COC(=O)c1cccnc1 | COC(=O)c1ccc[nH+]c1 | 9.567 |
| amino | 3-aminopyridine, Nc1cccnc1 | Nc1ccc[nH+]c1 | 9.898 |
| allyl | 3-allylpyridine, C=CCc1cccnc1 | C=CCc1ccc[nH+]c1 | 9.798 |
| hydroxymethyl | 3-hydroxymethylpyridine, OCc1cccnc1 | OCc1ccc[nH+]c1 | 9.832 |
| chloro | 3-chloropyridine, Clc1cccnc1 | Clc1ccc[nH+]c1 | 9.395 |
| 4-aminophenyl | 3-(4-aminophenyl)pyridine, Nc1ccc(-c2cccnc2)cc1 | Nc1ccc(-c2ccc[nH+]c2)cc1 | 10.011 |
| propargyl | 3-propargylpyridine, C#CCc1cccnc1 | C#CCc1ccc[nH+]c1 | 9.759 |
| trimethylsilyl | 3-trimethylsilylpyridine, C[Si](C)(C)c1cccnc1 | C[Si](C)(C)c1ccc[nH+]c1 | 9.923 |
| methylsulfonyl | 3-methylsulfonylpyridine, CS(=O)(=O)c1cccnc1 | CS(=O)(=O)c1ccc[nH+]c1 | 9.282 |
| propynyl | 3-propynylpyridine, CC#Cc1cccnc1 | CC#Cc1ccc[nH+]c1 | 9.735 |
| dihydroxyboryl | 3-dihydroxyborylpyridine, OB(O)c1cccnc1 | OB(O)c1ccc[nH+]c1 | 9.855 |
| fluoromethyl | 3-fluoromethylpyridine, FCc1cccnc1 | FCc1ccc[nH+]c1 | 9.629 |
| nitro | 3-nitropyridine, O=[N+]([O-])c1cccnc1 | O=[N+]([O-])c1ccc[nH+]c1 | 9.038 |
| methylsulfinyl | 3-methylsulfinylpyridine, CS(=O)c1cccnc1 | CS(=O)c1ccc[nH+]c1 | 9.489 |

| substituent | molecule | product | proton affinity (eV) |
| --- | --- | --- | --- |
| H | COC(=O)OCSC | COC(=[OH+])OCSC | 8.735 |
| dimethylphosphino | CSCOC(=O)OCP(C)C | CSCOC(=[OH+])OCP(C)C | 8.967 |
| phenoxy | CSCOC(=O)OCOc1ccccc1 | CSCOC(=[OH+])OCOc1ccccc1 | 8.867 |
| chloromethyl | CSCOC(=O)OCCCl | CSCOC(=[OH+])OCCCl | 8.731 |
| 2-furyl | CSCOC(=O)OCc1ccco1 | CSCOC(=[OH+])OCc1ccco1 | 8.937 |
| bromo | CSCOC(=O)OCBr | CSCOC(=[OH+])OCBr | 8.519 |
| difluoromethyl | CSCOC(=O)OCC(F)F | CSCOC(=[OH+])OCC(F)F | 8.542 |
| 2-thienyl | CSCOC(=O)OCc1cccs1 | CSCOC(=[OH+])OCc1cccs1 | 8.856 |